Conformers, calculated (isolated molecules, atoms numbered as in the SMILES, hydrogens last, ±0.4 kJ/mol)

CC(=O)O[C@H](C=O)/C=C\S:

| conformer | shape | ΔE (kJ/mol) |
| --- | --- | --- |
| 1 | C1-C2-O4-C5 173°; C2-O4-C5-C6 -71°; O4-C5-C6-O7 -7°; O4-C5-C8-C9 -146°; C8-C9-S10-H18 162° | 0.00 |
| 2 | C1-C2-O4-C5 176°; C2-O4-C5-C6 -70°; O4-C5-C6-O7 -14°; O4-C5-C8-C9 54°; C8-C9-S10-H18 1° | 1.34 |
| 3 | C1-C2-O4-C5 -177°; C2-O4-C5-C6 -139°; O4-C5-C6-O7 -141°; O4-C5-C8-C9 -104°; C8-C9-S10-H18 18° | 2.23 |
| 4 | C1-C2-O4-C5 173°; C2-O4-C5-C6 60°; O4-C5-C6-O7 -162°; O4-C5-C8-C9 -62°; C8-C9-S10-H18 -158° | 2.81 |
| 5 | C1-C2-O4-C5 172°; C2-O4-C5-C6 -71°; O4-C5-C6-O7 -4°; O4-C5-C8-C9 44°; C8-C9-S10-H18 168° | 7.95 |

C#C[C@H]1[C@H]2CCN[C@H]2[C@@]2(C)CCCC[C@H]2N1C(C)=O:

| conformer | shape | ΔE (kJ/mol) |
| --- | --- | --- |
| 1 | C15-N16-C17-C18 -7° | 0.00 |
| 2 | C15-N16-C17-C18 174° | 0.72 |
| 3 | C15-N16-C17-C18 -7° | 2.83 |
| 4 | C15-N16-C17-C18 174° | 2.97 |
| 5 | C15-N16-C17-C18 -1° | 14.05 |

C#C[C@H]1[C@H]2CCN[C@@H]2[C@]2(C)CCCC[C@@H]2N1C(C)=O:

| conformer | shape | ΔE (kJ/mol) |
| --- | --- | --- |
| 1 | C15-N16-C17-C18 167°; C8 on C9 equatorial; C10 on C9 axial; N16 on C15 axial | 0.00 |
| 2 | C15-N16-C17-C18 -178°; C8 on C9 equatorial; C10 on C9 axial; N16 on C15 axial | 0.50 |
| 3 | C15-N16-C17-C18 -171° | 7.96 |
| 4 | C15-N16-C17-C18 -174° | 8.40 |
| 5 | C15-N16-C17-C18 21° | 8.56 |